**Isomers (calculated, gas phase, 298.15 K, ±0.2 kcal/mol)**

C8H16O:

isomer,ΔH relative to the lowest isomer listed (kcal/mol)
COC/C=C/C(C)(C)C,0.0
COC/C=C\C(C)(C)C,4.5

C14H16O2:

isomer,ΔH relative to the lowest isomer listed (kcal/mol)
Cc1ccc(/C(O)=C/C(=O)CC2CC2)cc1,0.0
Cc1ccc(/C(O)=C\C(=O)CC2CC2)cc1,13.4